Vibrations (calculated, gas phase, harmonic):

**CN(C)[C@@H]1CCC[C@]1(Cl)CO[C@@H]1Cc2ccnnc2O1, C14H20ClN3O2**

Vibrational wavenumbers, cm⁻¹: 29, 47, 62, 78, 89, 116, 150, 172, 175, 219, 247, 253, 261, 280, 292, 304, 331, 355, 361, 388, 403, 414, 466, 478, 502, 524, 547, 573, 589, 615, 640, 728, 759, 778, 810, 823, 857, 860, 892, 898, 901, 934, 945, 958, 961, 972, 1019, 1029, 1040, 1046, 1067, 1071, 1081, 1106, 1115, 1125, 1134, 1150, 1174, 1186, 1198, 1208, 1223, 1237, 1240, 1262, 1272, 1276, 1297, 1312, 1326, 1330, 1343, 1352, 1364, 1374, 1377, 1390, 1432, 1440, 1445, 1456, 1470, 1476, 1486, 1494, 1498, 1502, 1508, 1512, 1517, 1523, 1615, 1664, 2914, 2935, 2944, 3024, 3048, 3052, 3065, 3066, 3080, 3089, 3090, 3108, 3118, 3131, 3136, 3139, 3142, 3148, 3190, 3205
Zero-point energy: 210.8 kcal/mol
Entropy at 298.15 K (vibrations below 60 cm^-1 counted as 60): 565.5 J/(mol K)
Rotational constants (GHz): 0.566, 0.237, 0.224

**C1=CNC=CN1, C4H6N2**

Vibrational wavenumbers, cm⁻¹: 150, 471, 551, 555, 614, 661, 694, 716, 832, 878, 886, 959, 971, 1039, 1074, 1108, 1219, 1233, 1360, 1448, 1449, 1477, 1706, 1759, 3228, 3230, 3248, 3249, 3587, 3588
Zero-point energy: 62.8 kcal/mol
Entropy at 298.15 K (vibrations below 60 cm^-1 counted as 60): 294.5 J/(mol K)
Rotational constants (GHz): 5.862, 5.323, 2.852

**C#Cc1ccccc1NC, C9H9N**

Vibrational wavenumbers, cm⁻¹: 102, 123, 130, 193, 245, 254, 378, 396, 435, 486, 492, 572, 579, 597, 608, 668, 749, 753, 760, 836, 860, 955, 987, 1058, 1092, 1116, 1157, 1177, 1195, 1210, 1292, 1321, 1354, 1465, 1475, 1498, 1501, 1532, 1561, 1629, 1652, 2153, 3005, 3077, 3141, 3186, 3195, 3210, 3216, 3461, 3616
Zero-point energy: 96.8 kcal/mol
Entropy at 298.15 K (vibrations below 60 cm^-1 counted as 60): 391.1 J/(mol K)
Rotational constants (GHz): 1.624, 1.455, 0.772

**C[Si](C)(C)CO[SiH2]c1cccs1, C8H16OSSi2**

Vibrational wavenumbers, cm⁻¹: 9, 24, 28, 64, 75, 135, 140, 153, 155, 160, 180, 186, 194, 226, 231, 289, 324, 414, 488, 576, 602, 616, 665, 677, 679, 689, 711, 716, 727, 758, 770, 776, 816, 821, 855, 866, 870, 882, 884, 917, 925, 967, 1027, 1079, 1097, 1109, 1244, 1253, 1287, 1288, 1294, 1316, 1361, 1446, 1457, 1461, 1462, 1466, 1471, 1477, 1479, 1539, 2229, 2282, 2984, 3026, 3028, 3029, 3033, 3108, 3109, 3110, 3111, 3117, 3119, 3202, 3222, 3250
Zero-point energy: 137.0 kcal/mol
Entropy at 298.15 K (vibrations below 60 cm^-1 counted as 60): 547.9 J/(mol K)
Rotational constants (GHz): 1.082, 0.327, 0.296

**C1C[C@@H]2CSC[C@@H]2CCO1, C8H14OS**

Vibrational wavenumbers, cm⁻¹: 107, 131, 162, 214, 264, 318, 334, 386, 418, 470, 546, 606, 626, 710, 757, 817, 840, 852, 882, 917, 931, 952, 983, 1027, 1050, 1065, 1081, 1092, 1128, 1142, 1180, 1194, 1223, 1240, 1261, 1280, 1291, 1296, 1321, 1346, 1365, 1375, 1392, 1412, 1415, 1425, 1478, 1487, 1497, 1506, 1515, 1523, 2995, 3018, 3019, 3030, 3041, 3045, 3054, 3063, 3076, 3078, 3085, 3099, 3114, 3119
Zero-point energy: 133.9 kcal/mol
Entropy at 298.15 K (vibrations below 60 cm^-1 counted as 60): 387.7 J/(mol K)
Rotational constants (GHz): 2.178, 0.870, 0.726